Computed positions (Å), relaxed molecules. Atoms in no particular order

{"atoms": ["H", "Cl", "H", "H", "O", "H", "O", "H", "C", "H", "C", "O", "H", "C", "H", "H", "C", "C", "H", "C", "H", "H", "H"],
 "positions": [[1.094, -4.016, -0.317], [-3.683, 2.008, 0.44], [2.301, -3.226, 0.723], [-0.434, -2.077, -0.147], [1.532, -2.05, -0.799], [-1.437, 1.877, -1.345], [1.5, 0.632, -0.513], [0.731, 1.147, 1.485], [0.483, -1.488, -0.033], [-1.624, 0.106, 0.425], [-2.08, 2.812, 0.472], [-0.188, 0.884, 1.61], [-1.789, 2.878, 1.516], [-0.714, 0.697, 0.306], [2.721, -3.679, -0.946], [-0.1, -0.135, -1.578], [0.272, -0.083, -0.549], [-1.063, 2.034, -0.331], [-0.152, 2.632, -0.404], [1.929, -3.31, -0.302], [2.177, 0.013, -0.807], [-2.234, 3.807, 0.068], [0.758, -1.462, 1.025]]}

Bonds of each atom but hydrogen, with their lengths:
Cl2: C11 1.794
O5: C9 1.415, C20 1.411
O7: C17 1.421, H21 0.963
C9: H4 1.096, O5 1.415, C17 1.512, H23 1.093
C11: Cl2 1.794, H13 1.086, C18 1.511, H22 1.085
O12: H8 0.964, C14 1.418
C14: H10 1.092, O12 1.418, C17 1.520, C18 1.522
C17: O7 1.421, C9 1.512, C14 1.520, H16 1.095
C18: H6 1.092, C11 1.511, C14 1.522, H19 1.092
C20: H1 1.094, H3 1.094, O5 1.411, H15 1.085

SMILES: COC[C@H](O)[C@@H](O)CCCl

Atoms in the order of the SMILES: C20, O5, C9, C17, O7, C14, O12, C18, C11, Cl2


{"atoms": ["C", "H", "N", "H", "H", "C", "H", "H", "C", "H", "H", "C", "H", "C", "C", "H", "C", "C", "C", "H", "C", "H", "H", "C", "H", "H", "H"],
 "positions": [[0.123, -0.358, 0.868], [2.32, -0.636, -2.128], [0.124, -4.548, -0.717], [-1.49, 3.176, 2.704], [0.304, 2.855, 0.387], [1.329, -2.396, 0.172], [1.273, -1.211, -3.504], [-0.606, -1.583, -1.949], [0.193, -0.955, -1.571], [1.496, -2.499, 1.243], [-1.17, 0.943, -0.224], [0.664, -3.609, -0.316], [0.722, 1.194, -1.628], [-0.11, 2.229, 1.174], [-1.479, 2.605, 1.778], [0.639, 2.093, 1.954], [-0.719, 0.861, 0.764], [0.359, 0.38, -2.236], [1.325, -0.728, -2.541], [-1.475, 0.676, 2.804], [0.512, -1.16, -0.131], [-0.356, 0.659, -2.996], [2.303, -2.34, -0.319], [-1.798, 1.097, 1.851], [-2.811, 0.765, 1.639], [-2.109, 3.105, 1.044], [0.439, -0.615, 1.877]]}

Bonds of each atom but hydrogen, with their lengths:
C1: C17 1.485, C21 1.339, H27 1.088
N3: C12 1.155
C6: H10 1.089, C12 1.467, C21 1.512, H23 1.092
C9: H8 1.084, C18 1.501, C19 1.508, C21 1.489
C12: N3 1.155, C6 1.467
C14: H5 1.087, C15 1.543, H16 1.090, C17 1.553
C15: H4 1.088, C14 1.543, C24 1.543, H26 1.089
C17: C1 1.485, H11 1.089, C14 1.553, C24 1.550
C18: C9 1.501, H13 1.079, C19 1.501, H22 1.080
C19: H2 1.081, H7 1.079, C9 1.508, C18 1.501
C21: C1 1.339, C6 1.512, C9 1.489
C24: C15 1.543, C17 1.550, H20 1.091, H25 1.087

Double bond: C1=C21
Triple bond: N3#C12

SMILES: N#CC/C(=C/C1CCC1)C1CC1

Atoms in the order of the SMILES: N3, C12, C6, C21, C1, C17, C24, C15, C14, C9, C19, C18


{"atoms": ["H", "C", "H", "C", "H", "C", "N", "H", "H", "C", "H", "C", "C", "H", "C", "H", "H", "C", "C", "C", "H", "C", "C", "H", "H", "C", "C", "C", "C", "H"],
 "positions": [[-3.944, -0.024, 3.855], [-2.457, 0.198, 1.006], [1.839, 2.678, -1.925], [-2.942, -0.255, 2.015], [-0.209, 2.125, -3.392], [1.565, 1.759, -1.421], [2.389, -2.814, 1.005], [-3.69, 0.746, -1.305], [0.977, -1.145, -1.558], [2.474, -0.293, -0.257], [0.962, -3.319, -0.386], [2.564, 1.025, -0.906], [1.618, -2.526, -0.049], [3.566, 1.434, -0.973], [-0.67, 1.728, -2.496], [0.102, 0.812, 0.672], [3.993, 0.138, 1.209], [3.213, -1.85, 1.419], [-2.63, 0.953, -1.329], [-2.034, 1.461, -2.475], [-2.76, -1.332, 3.813], [-1.858, 0.717, -0.185], [-0.488, 0.986, -0.217], [3.842, -2.092, 2.266], [-4.311, -1.52, 2.995], [1.623, -1.304, -0.707], [0.121, 1.474, -1.373], [3.298, -0.597, 0.825], [-3.52, -0.812, 3.233], [-2.634, 1.65, -3.354]]}

Bonds of each atom but hydrogen, with their lengths:
C2: C4 1.208, C22 1.431
C4: C2 1.208, C29 1.459
C6: H3 1.083, C12 1.342, C27 1.473
N7: C13 1.337, C18 1.334
C10: C12 1.472, C26 1.396, C28 1.394
C12: C6 1.342, C10 1.472, H14 1.084
C13: N7 1.337, H11 1.083, C26 1.388
C15: H5 1.083, C20 1.390, C27 1.397
C18: N7 1.334, H24 1.082, C28 1.389
C19: H8 1.080, C20 1.388, C22 1.400
C20: C15 1.390, C19 1.388, H30 1.081
C22: C2 1.431, C19 1.400, C23 1.397
C23: H16 1.081, C22 1.397, C27 1.395
C26: H9 1.080, C10 1.396, C13 1.388
C27: C6 1.473, C15 1.397, C23 1.395
C28: C10 1.394, H17 1.082, C18 1.389
C29: H1 1.090, C4 1.459, H21 1.088, H25 1.088

Double bond: C6=C12
Triple bond: C2#C4
Aromatic bonds: N7:C13, N7:C18, C10:C26, C10:C28, C13:C26, C15:C20, C15:C27, C18:C28, C19:C20, C19:C22, C22:C23, C23:C27

SMILES: CC#Cc1cccc(/C=C\c2ccncc2)c1

Atoms in the order of the SMILES: C29, C4, C2, C22, C19, C20, C15, C27, C6, C12, C10, C28, C18, N7, C13, C26, C23


{"atoms": ["O", "H", "H", "H", "H", "C", "C", "H", "H", "H", "H", "N", "C", "O", "H", "H", "C", "H", "B", "H", "O", "H", "C", "C", "H"],
 "positions": [[0.63, 1.901, 0.853], [0.868, 3.011, 2.583], [-0.837, -1.812, -2.053], [-1.131, -2.723, 0.832], [0.562, -2.482, 1.291], [-0.139, -2.477, 0.459], [1.128, -0.794, -0.603], [0.81, 0.133, 1.89], [-2.425, -0.445, -3.364], [1.484, -1.276, -1.515], [2.262, 1.158, 1.868], [-0.173, -1.15, -0.149], [1.898, 0.079, 0.047], [-2.186, 0.411, -3.011], [2.876, 0.315, -0.348], [-0.498, 1.458, -0.539], [-1.133, -1.111, -1.251], [0.164, -3.254, -0.259], [-1.438, 0.328, -1.865], [-0.526, 3.402, 1.551], [-1.063, 1.5, -1.327], [-2.084, -1.494, -0.867], [1.421, 0.794, 1.271], [0.079, 2.595, 1.952], [-0.548, 1.933, 2.555]]}

Bonds of each atom but hydrogen, with their lengths:
O1: C23 1.423, C24 1.412
C6: H4 1.088, H5 1.088, N12 1.460, H18 1.100
C7: H10 1.091, N12 1.423, C13 1.333
N12: C6 1.460, C7 1.423, C17 1.462
C13: C7 1.333, H15 1.081, C23 1.496
O14: H9 0.956, B19 1.371
C17: H3 1.106, N12 1.462, B19 1.594, H22 1.095
B19: O14 1.371, C17 1.594, O21 1.343
O21: H16 0.971, B19 1.343
C23: O1 1.423, H8 1.092, H11 1.094, C13 1.496
C24: O1 1.412, H2 1.093, H20 1.085, H25 1.093

Double bond: C7=C13

SMILES: COC/C=C\N(C)CB(O)O

Atoms in the order of the SMILES: C24, O1, C23, C13, C7, N12, C6, C17, B19, O14, O21


{"atoms": ["H", "O", "O", "H", "C", "C", "O", "H", "C", "H", "H", "H", "H", "H", "H", "C", "H", "C", "C", "C", "H", "H"],
 "positions": [[-1.397, -2.929, 1.087], [1.123, 1.21, 0.873], [-2.572, -2.007, -0.349], [-3.163, -2.987, 1.304], [0.404, 0.166, -1.127], [1.713, -0.549, -1.436], [2.782, 0.002, -1.525], [1.435, 2.045, -0.985], [-2.328, -2.366, 0.998], [-0.038, 0.379, -2.109], [-0.265, -0.938, 0.663], [1.618, -1.636, -1.609], [2.396, 2.837, 0.976], [-1.919, -0.977, -1.939], [-0.247, 2.086, -0.397], [0.671, 1.488, -0.434], [-2.273, -1.479, 1.632], [1.569, 2.377, 1.523], [-0.533, -0.719, -0.36], [-1.645, -1.205, -0.918], [0.76, 3.109, 1.618], [1.909, 2.088, 2.513]]}

Bonds of each atom but hydrogen, with their lengths:
O2: C16 1.411, C18 1.408
O3: C9 1.415, C20 1.351
C5: C6 1.523, H10 1.098, C16 1.516, C19 1.500
C6: C5 1.523, O7 1.206, H12 1.105
O7: C6 1.206
C9: H1 1.092, O3 1.415, H4 1.085, H17 1.092
C16: O2 1.411, C5 1.516, H8 1.094, H15 1.096
C18: O2 1.408, H13 1.093, H21 1.095, H22 1.086
C19: C5 1.500, H11 1.080, C20 1.336
C20: O3 1.351, H14 1.081, C19 1.336

Double bonds: C6=O7, C19=C20

SMILES: CO/C=C/[C@H](C=O)COC

Atoms in the order of the SMILES: C9, O3, C20, C19, C5, C6, O7, C16, O2, C18


{"atoms": ["C", "F", "C", "H", "H", "H", "C", "C", "C", "C", "C", "C", "C", "C", "N", "H", "C", "O", "O", "H", "H", "H", "H", "H", "H"],
 "positions": [[-0.417, -2.173, -1.366], [0.024, -4.167, -4.334], [0.97, -2.093, -3.784], [0.852, 2.45, 3.93], [-1.178, -4.07, -2.058], [1.263, 0.817, -1.063], [1.091, -1.055, -2.869], [-0.007, 0.202, 0.471], [0.081, 2.699, 3.197], [-1.116, 3.193, 3.998], [0.404, -1.075, -1.651], [0.579, 0.044, -0.728], [0.151, -3.157, -3.462], [-0.549, -3.217, -2.267], [-0.259, 1.509, 2.444], [1.728, -0.214, -3.102], [0.271, 1.362, 1.292], [-2.128, 2.322, 4.082], [-1.137, 4.265, 4.533], [-1.872, 1.552, 3.546], [-0.698, -0.522, 0.882], [0.961, 2.107, 0.883], [0.451, 3.524, 2.585], [-0.961, -2.218, -0.433], [1.496, -2.085, -4.726]]}

Bonds of each atom but hydrogen, with their lengths:
C1: C11 1.400, C14 1.385, H24 1.081
F2: C13 1.340
C3: C7 1.389, C13 1.381, H25 1.079
C7: C3 1.389, C11 1.399, H16 1.080
C8: C12 1.344, C17 1.448, H21 1.082
C9: H4 1.093, C10 1.523, N15 1.449, H23 1.092
C10: C9 1.523, O18 1.338, O19 1.198
C11: C1 1.400, C7 1.399, C12 1.461
C12: H6 1.085, C8 1.344, C11 1.461
C13: F2 1.340, C3 1.381, C14 1.386
C14: C1 1.385, H5 1.080, C13 1.386
N15: C9 1.449, C17 1.277
C17: C8 1.448, N15 1.277, H22 1.095
O18: C10 1.338, H20 0.972
O19: C10 1.198

Double bonds: C8=C12, C10=O19, N15=C17
Aromatic bonds: C1:C11, C1:C14, C3:C7, C3:C13, C7:C11, C13:C14

SMILES: O=C(O)C/N=C/C=C/c1ccc(F)cc1

Atoms in the order of the SMILES: O19, C10, O18, C9, N15, C17, C8, C12, C11, C7, C3, C13, F2, C14, C1


{"atoms": ["O", "H", "H", "H", "H", "C", "O", "H", "O", "S", "H", "H", "H", "C", "C", "O", "C", "H", "C", "C", "C", "H", "H", "H"],
 "positions": [[3.223, 2.557, 1.236], [-2.394, -1.75, -1.598], [-0.607, 1.71, 1.048], [0.73, -3.736, -0.572], [0.718, -1.77, -2.025], [0.432, -2.771, -0.191], [-0.87, 0.168, -2.941], [1.935, 0.425, 2.268], [-0.375, -0.345, 0.809], [-1.283, 0.325, -1.575], [1.354, 2.924, 0.566], [-3.479, -0.342, -1.812], [-0.591, 0.697, 2.5], [0.433, -1.702, -0.984], [1.344, 1.134, 1.698], [-1.62, 1.631, -1.078], [1.918, 2.207, 1.148], [-2.846, -0.74, -0.185], [-2.642, -0.751, -1.251], [0.041, -0.336, -0.519], [-0.112, 0.873, 1.54], [3.687, 1.908, 1.772], [0.858, 0.376, -0.697], [0.143, -2.693, 0.845]]}

Bonds of each atom but hydrogen, with their lengths:
O1: C17 1.354, H22 0.961
C6: H4 1.079, C14 1.331, H24 1.078
O7: S10 1.436
O9: C20 1.392, C21 1.445
S10: O7 1.436, O16 1.437, C19 1.763, C20 1.818
C14: H5 1.081, C6 1.331, C20 1.495
C15: H8 1.085, C17 1.335, C21 1.488
O16: S10 1.437
C17: O1 1.354, H11 1.082, C15 1.335
C19: H2 1.086, S10 1.763, H12 1.087, H18 1.085
C20: O9 1.392, S10 1.818, C14 1.495, H23 1.098
C21: H3 1.090, O9 1.445, H13 1.087, C15 1.488

Double bonds: C6=C14, O7=S10, S10=O16, C15=C17

SMILES: C=C[C@H](OC/C=C/O)S(C)(=O)=O

Atoms in the order of the SMILES: C6, C14, C20, O9, C21, C15, C17, O1, S10, C19, O7, O16